Tautomers (calculated, gas phase, 298.15 K, ±1.7 kJ/mol)

{"tautomer_a": "COC(=O)CC#CCF", "tautomer_b": "COC(O)=CC#CCF", "delta_h_a_to_b_kj_per_mol": 68.9, "delta_g_a_to_b_kj_per_mol": 71.4}